# Calculated conformers of C[Si](C)(C)CC(=O)[C@H]1CC[C@H](CCc2cocn2)C1 (isolated molecules, atoms numbered as in the SMILES, hydrogens last, ±0.4 kJ/mol)

conformer: shape | ΔE (kJ/mol)
1: C1-Si2-C5-C6 175°; Si2-C5-C6-O7 81°; C5-C6-C8-C9 159°; C10-C11-C12-C13 67°; C11-C12-C13-C14 -179° | 0.00
2: C1-Si2-C5-C6 -149°; Si2-C5-C6-O7 -55°; C5-C6-C8-C9 180°; C10-C11-C12-C13 172°; C11-C12-C13-C14 70° | 0.26
3: C1-Si2-C5-C6 72°; Si2-C5-C6-O7 -80°; C5-C6-C8-C9 80°; C10-C11-C12-C13 66°; C11-C12-C13-C14 -178° | 0.49
4: C1-Si2-C5-C6 -52°; Si2-C5-C6-O7 -79°; C5-C6-C8-C9 76°; C10-C11-C12-C13 60°; C11-C12-C13-C14 57° | 0.59
5: C1-Si2-C5-C6 -54°; Si2-C5-C6-O7 -80°; C5-C6-C8-C9 74°; C10-C11-C12-C13 63°; C11-C12-C13-C14 174° | 1.00